## Effects of one substituent, calculated (gas phase, 298.15 K, from a machine-learned potential, ±1.9 kJ/mol)

### Bond dissociation enthalpy

substituent      molecule                    product                              bond dissociation enthalpy (kJ/mol)
formyl           CC(C)(C)C(N)C(=O)NCC=O      CC(C)(C)C(N)C(=O)N[CH]C=O + [H]      331.7
methoxycarbonyl  COC(=O)CNC(=O)C(N)C(C)(C)C  COC(=O)[CH]NC(=O)C(N)C(C)(C)C + [H]  353.4
carboxy          CC(C)(C)C(N)C(=O)NCC(=O)O   CC(C)(C)C(N)C(=O)N[CH]C(=O)O + [H]   355.2
cyano            CC(C)(C)C(N)C(=O)NCC#N      CC(C)(C)C(N)C(=O)N[CH]C#N + [H]      355.4
cyclopropyl      CC(C)(C)C(N)C(=O)NCC1CC1    CC(C)(C)C(N)C(=O)N[CH]C1CC1 + [H]    381.7
allyl            C=CCCNC(=O)C(N)C(C)(C)C     C=CC[CH]NC(=O)C(N)C(C)(C)C + [H]     388.9
acetamido        CC(=O)NCNC(=O)C(N)C(C)(C)C  CC(=O)N[CH]NC(=O)C(N)C(C)(C)C + [H]  392.7
methoxy          COCNC(=O)C(N)C(C)(C)C       CO[CH]NC(=O)C(N)C(C)(C)C + [H]       393.6

### Deprotonation enthalpy

substituent      molecule                 product                      deprotonation enthalpy (kJ/mol)
nitroamino       C#CCC(=O)CN[N+](=O)[O-]  C#C[CH-]C(=O)CN[N+](=O)[O-]  1383.2
acetamido        C#CCC(=O)CNC(C)=O        C#C[CH-]C(=O)CNC(C)=O        1413.0
mercapto         C#CCC(=O)CS              C#C[CH-]C(=O)CS              1423.3
methoxycarbonyl  C#CCC(=O)CC(=O)OC        C#C[CH-]C(=O)CC(=O)OC        1445.3
isopropyl        C#CCC(=O)CC(C)C          C#C[CH-]C(=O)CC(C)C          1456.2
methoxy          C#CCC(=O)COC             C#C[CH-]C(=O)COC             1456.4
dimethylamino    C#CCC(=O)CN(C)C          C#C[CH-]C(=O)CN(C)C          1463.5
methyl           C#CCC(=O)CC              C#C[CH-]C(=O)CC              1469.0

### Proton affinity

substituent     molecule         product               proton affinity (kJ/mol)
chloro          OCCNCCl          OCC[NH2+]CCl          896.4
methylsulfonyl  CS(=O)(=O)CNCCO  CS(=O)(=O)C[NH2+]CCO  916.8
hydroxy         OCCNCO           OCC[NH2+]CO           932.4
acetoxy         CC(=O)OCNCCO     CC(=O)OC[NH2+]CCO     940.6
H               CNCCO            C[NH2+]CCO            949.2
acetyl          CC(=O)CNCCO      CC(=O)C[NH2+]CCO      955.3
amino           NCNCCO           NC[NH2+]CCO           961.2
phenyl          OCCNCc1ccccc1    OCC[NH2+]Cc1ccccc1    967.9